Electron affinities of radicals (computed, gas phase, 298.15 K, machine-learned potential, ±0.02 eV)

| radical | anion | electron affinity (eV) |
| --- | --- | --- |
| [O]C(=O)C1=CCCS1(=O)=O | O=C([O-])C1=CCCS1(=O)=O | 4.084 |
| O=C(O)C1=CC[CH]S1(=O)=O | O=C(O)C1=CC[CH-]S1(=O)=O | 2.568 |
| [O]c1ccno1 | [O-]c1ccno1 | 2.672 |
| C1=c2ncncc2=N[N]1 | c1ncc2n[n-]cc2n1 | 3.498 |
| COC([O])(CO)COC(F)(F)F | COC([O-])(CO)COC(F)(F)F | 3.301 |
| [CH2]C(=O)Oc1cc(-c2ccccc2)c(C#N)o1 | [CH2-]C(=O)Oc1cc(-c2ccccc2)c(C#N)o1 | 2.835 |
| [NH]CC1CCCCC1CN | [NH-]CC1CCCCC1CN | 1.086 |
| O=CN(C[CH]C(=O)O)CCCO | O=CN(C[CH-]C(=O)O)CCCO | 2.701 |
| [O]C(=O)CCN(C=O)CCCO | O=CN(CCCO)CCC(=O)[O-] | 4.031 |